## Calculated deprotonation enthalpies of O=C1CC([N+](=O)[O-])CN1S (gas phase, 298.15 K, from a machine-learned potential, ±2 kJ/mol)

ion formed: atom, deprotonation enthalpy (kJ/mol)
O=C1CC([N+](=O)[O-])CN1[S-]: S, 1383
O=C1C[C-]([N+](=O)[O-])CN1S: C, 1428
O=C1[CH-]C([N+](=O)[O-])CN1S: C, 1451